# Computed conformers (gas phase, atoms numbered as in the SMILES, hydrogens last, ±0.4 kJ/mol)

## CN1C[C@H](F)C[C@@H](Cl)[C@H]1CN

| conformer | shape | energy above the lowest (kJ/mol) |
| --- | --- | --- |
| 1 | C7-C9-C10-N11 -46°; C9-C10-N11-H24 84°; C1 on N2 equatorial; F5 on C4 equatorial; Cl8 on C7 axial; C10 on C9 equatorial | 0.0 |
| 2 | C7-C9-C10-N11 -55°; C9-C10-N11-H24 159°; C1 on N2 equatorial; F5 on C4 equatorial; Cl8 on C7 axial; C10 on C9 equatorial | 5.4 |
| 3 | C7-C9-C10-N11 -176°; C9-C10-N11-H24 -56°; C1 on N2 axial; F5 on C4 axial; Cl8 on C7 equatorial; C10 on C9 axial | 5.7 |
| 4 | C7-C9-C10-N11 82°; C9-C10-N11-H24 -69°; C1 on N2 equatorial; F5 on C4 equatorial; Cl8 on C7 axial; C10 on C9 equatorial | 9.2 |
| 5 | C7-C9-C10-N11 -139°; C9-C10-N11-H24 170°; C1 on N2 equatorial; F5 on C4 equatorial; Cl8 on C7 axial; C10 on C9 equatorial | 10.3 |

## CN1C[C@H](F)C[C@@H](Cl)[C@@H]1CN

| conformer | shape | energy above the lowest (kJ/mol) |
| --- | --- | --- |
| 1 | C7-C9-C10-N11 -64°; C9-C10-N11-H24 83°; C1 on N2 equatorial; F5 on C4 axial; Cl8 on C7 equatorial; C10 on C9 equatorial | 0.0 |
| 2 | C7-C9-C10-N11 -61°; C9-C10-N11-H24 -57°; C1 on N2 equatorial; F5 on C4 axial; Cl8 on C7 equatorial; C10 on C9 equatorial | 0.1 |
| 3 | C7-C9-C10-N11 145°; C9-C10-N11-H24 -69°; C1 on N2 equatorial; F5 on C4 axial; Cl8 on C7 equatorial; C10 on C9 equatorial | 8.5 |
| 4 | C7-C9-C10-N11 65°; C9-C10-N11-H24 -174°; C1 on N2 equatorial; F5 on C4 equatorial; Cl8 on C7 axial; C10 on C9 axial | 10.3 |
| 5 | C7-C9-C10-N11 147°; C9-C10-N11-H24 -163°; C1 on N2 equatorial; F5 on C4 axial; Cl8 on C7 equatorial; C10 on C9 equatorial | 12.4 |

## CN1C[C@H](F)N[C@H]1B(O)O

| conformer | shape | energy above the lowest (kJ/mol) |
| --- | --- | --- |
| 1 | N6-C7-B8-O9 -42°; C7-B8-O9-H19 -180°; C7-B8-O10-H20 -3°; hydrogen bond O10-H···N2 2.20 Å | 0.0 |
| 2 | N6-C7-B8-O9 95°; C7-B8-O9-H19 2°; C7-B8-O10-H20 -1°; hydrogen bond O9-H···N2 2.23 Å | 6.9 |
| 3 | N6-C7-B8-O9 14°; C7-B8-O9-H19 2°; C7-B8-O10-H20 -180°; hydrogen bond O9-H···N6 2.25 Å | 8.1 |
| 4 | N6-C7-B8-O9 -165°; C7-B8-O9-H19 -177°; C7-B8-O10-H20 178°; hydrogen bond N6-H···O10 2.28 Å | 18.9 |